## Calculated bonds broken and formed (gas phase, 298.15 K, bond dissociation enthalpies in kJ/mol, from a machine-learned potential, ±2 kJ/mol)

CN=NCC(=O)OC + ClCl → Cl + COC(=O)CN=NCCl
Broken: H-C in CN=NCC(=O)OC 370.3, Cl-Cl in ClCl 242.0
Formed: H-Cl in Cl 431.1, C-Cl in COC(=O)CN=NCCl 288.4
ΔH = 612.3 - 719.5 = -107.2 kJ/mol